Reaction energies, calculated (gas phase, 298.15 K, from a machine-learned potential, ±0.03 eV)

reaction	ΔH (eV)
CN(C)c1cnccc1F + ClCl → CN(C)c1cncc(Cl)c1F + Cl	-1.225
CN(C)c1cnccc1F + O[N+](=O)[O-] → CN(C)c1cnc([N+](=O)[O-])cc1F + O	-1.348
CN(C)c1cnccc1F + O[N+](=O)[O-] → CN(C)c1cncc([N+](=O)[O-])c1F + O	-1.045
CN(C)c1cnccc1F + ClCl → CN(C)c1cnc(Cl)cc1F + Cl	-1.398
CN(C)c1cnccc1F + ClCl → CN(CCl)c1cnccc1F + Cl	-1.521